Calculated positions (nm), displacements from the relaxed shape (nm), forces (kJ/mol/nm, ±9) and work on the way back, half of force times distance (kJ/mol), distorted molecules. Atoms in the order of the SMILES, hydrogens last

**C=C[C@@H](F)O/C=C/[N+](=O)[O-]**

atom x y z dx dy dz Fx Fy Fz work
C1 -0.2489 0.2079 0.0324 -0.0041 -0.0009 -0.0029 2718 4966 2104 10.9
C2 -0.2195 0.0873 -0.0005 0.0012 0.0051 -0.0039 547 -4728 -394 11.0
C3 -0.0740 0.0238 0.0290 0.0144 0.0045 0.0008 -6304 -2760 -1966 52.4
F4 -0.0928 -0.0682 0.1279 0.0087 0.0145 0.0080 362 -68 45 -1.3
O5 -0.0409 -0.0500 -0.0942 0.0012 -0.0149 -0.0019 -4058 2578 2170 23.7
C6 0.0771 -0.0890 -0.0950 -0.0074 -0.0085 -0.0001 7294 -2014 1194 18.5
C7 0.1760 -0.1026 0.0138 0.0104 -0.0071 0.0037 -8783 2582 -1027 56.7
N8 0.2969 -0.1374 -0.0241 -0.0034 0.0047 -0.0109 2479 228 7979 47.2
O9 0.3705 -0.1404 0.0752 0.0008 0.0160 -0.0115 1252 705 2542 8.5
O10 0.3400 -0.1765 -0.1197 0.0028 -0.0120 0.0080 1500 -2500 -10035 23.0
H11 -0.1614 0.2800 0.0952 0.0067 0.0088 0.0158 -2460 -2058 -2081 33.7
H12 -0.3337 0.2654 -0.0003 0.0078 0.0117 -0.0184 -495 -301 405 7.4
H13 -0.3081 0.0095 -0.0319 -0.0122 -0.0086 0.0087 2625 1836 273 22.7
H14 0.0036 0.0820 0.0548 0.0184 -0.0074 -0.0132 2441 2404 635 -9.4
H15 0.1094 -0.1092 -0.1990 -0.0085 -0.0038 -0.0046 248 -292 821 2.4
H16 0.1546 -0.0811 0.1270 0.0118 -0.0006 0.0130 636 -578 -2667 13.4

Sum of the work: 320.8 kJ/mol. Energy above the relaxed shape: 341.7 kJ/mol

**FCc1ccc(C(F)(F)F)o1**

atom x y z dx dy dz Fx Fy Fz work
F1 0.2201 0.1114 0.2362 0.0000 0.0000 0.0000 -100 -47 -66 0.0
C2 0.2078 0.0977 0.0997 0.0000 0.0000 0.0000 152 52 -211 0.0
C3 0.0751 0.0377 0.0698 0.0000 0.0000 0.0000 -461 -278 -920 0.0
C4 -0.0288 -0.0012 0.1475 0.0000 0.0000 0.0000 -1535 -776 -1599 0.0
C5 -0.1285 -0.0513 0.0575 0.0000 0.0000 0.0000 1594 425 -3308 0.0
C6 -0.0601 -0.0344 -0.1035 0.0157 0.0040 -0.0372 65 1634 21457 395.3
C7 -0.1282 -0.0710 -0.2013 0.0000 0.0000 0.0000 -4030 -2439 -9620 0.0
F8 -0.2506 -0.1228 -0.1909 0.0000 0.0000 0.0000 534 270 627 0.0
F9 -0.1358 0.0371 -0.2795 0.0000 0.0000 0.0000 -973 992 -2194 0.0
F10 -0.0511 -0.1595 -0.2651 0.0000 0.0000 0.0000 158 -1648 -1996 0.0
O11 0.0487 0.0158 -0.0616 0.0000 0.0000 0.0000 4729 1887 -2150 0.0
H12 0.2885 0.0338 0.0638 0.0000 0.0000 0.0000 16 17 14 0.0
H13 0.2174 0.1962 0.0540 0.0000 0.0000 0.0000 19 -5 18 0.0
H14 -0.0336 0.0055 0.2546 0.0000 0.0000 0.0000 -50 -29 -2 0.0
H15 -0.2252 -0.0913 0.0815 0.0000 0.0000 0.0000 -116 -54 -51 0.0

Sum of the work: 395.3 kJ/mol. Energy above the relaxed shape: 460.1 kJ/mol